## Bond dissociation enthalpy by substituent, computed (gas phase, 298.15 K, ±2 kJ/mol)

| substituent | molecule | product | bond dissociation enthalpy (kJ/mol) |
| --- | --- | --- | --- |
| hydroxy | CC(C)(C)C(O)C(=O)OCO | CC(C)(C)[CH]C(=O)OCO + [OH] | 376 |
| hydroxymethyl | CC(C)(C)C(O)C(=O)OCCO | CC(C)(C)[CH]C(=O)OCCO + [OH] | 378 |
| H | COC(=O)C(O)C(C)(C)C | COC(=O)[CH]C(C)(C)C + [OH] | 378 |
| ethynyl | C#CCOC(=O)C(O)C(C)(C)C | C#CCOC(=O)[CH]C(C)(C)C + [OH] | 378 |
| acetoxy | CC(=O)OCOC(=O)C(O)C(C)(C)C | CC(=O)OCOC(=O)[CH]C(C)(C)C + [OH] | 379 |
| methyl | CCOC(=O)C(O)C(C)(C)C | CCOC(=O)[CH]C(C)(C)C + [OH] | 379 |
| methylthio | CSCOC(=O)C(O)C(C)(C)C | CSCOC(=O)[CH]C(C)(C)C + [OH] | 379 |
| formyl | CC(C)(C)C(O)C(=O)OCC=O | CC(C)(C)[CH]C(=O)OCC=O + [OH] | 380 |
| carboxy | CC(C)(C)C(O)C(=O)OCC(=O)O | CC(C)(C)[CH]C(=O)OCC(=O)O + [OH] | 380 |
| tert-butyl | CC(C)(C)COC(=O)C(O)C(C)(C)C | CC(C)(C)[CH]C(=O)OCC(C)(C)C + [OH] | 380 |
| cyclopropyl | CC(C)(C)C(O)C(=O)OCC1CC1 | CC(C)(C)[CH]C(=O)OCC1CC1 + [OH] | 382 |
| dimethylamino | CN(C)COC(=O)C(O)C(C)(C)C | CN(C)COC(=O)[CH]C(C)(C)C + [OH] | 382 |

| substituent | molecule | product | bond dissociation enthalpy (kJ/mol) |
| --- | --- | --- | --- |
| formyl | C=Cc1cccc(C(=O)NCC=O)c1 | C=Cc1cccc(C(=O)N[CH]C=O)c1 + [H] | 333 |
| ethynyl | C#CCNC(=O)c1cccc(C=C)c1 | C#C[CH]NC(=O)c1cccc(C=C)c1 + [H] | 343 |
| carboxy | C=Cc1cccc(C(=O)NCC(=O)O)c1 | C=Cc1cccc(C(=O)N[CH]C(=O)O)c1 + [H] | 349 |
| methoxycarbonyl | C=Cc1cccc(C(=O)NCC(=O)OC)c1 | C=Cc1cccc(C(=O)N[CH]C(=O)OC)c1 + [H] | 351 |
| acetamido | C=Cc1cccc(C(=O)NCNC(C)=O)c1 | C=Cc1cccc(C(=O)N[CH]NC(C)=O)c1 + [H] | 380 |
| methylthio | C=Cc1cccc(C(=O)NCSC)c1 | C=Cc1cccc(C(=O)N[CH]SC)c1 + [H] | 382 |
| aminomethyl | C=Cc1cccc(C(=O)NCCN)c1 | C=Cc1cccc(C(=O)N[CH]CN)c1 + [H] | 384 |
| dimethylamino | C=Cc1cccc(C(=O)NCN(C)C)c1 | C=Cc1cccc(C(=O)N[CH]N(C)C)c1 + [H] | 387 |
| ethyl | C=Cc1cccc(C(=O)NCCC)c1 | C=Cc1cccc(C(=O)N[CH]CC)c1 + [H] | 389 |
| isopropyl | C=Cc1cccc(C(=O)NCC(C)C)c1 | C=Cc1cccc(C(=O)N[CH]C(C)C)c1 + [H] | 391 |
| trifluoromethyl | C=Cc1cccc(C(=O)NCC(F)(F)F)c1 | C=Cc1cccc(C(=O)N[CH]C(F)(F)F)c1 + [H] | 394 |
| chloro | C=Cc1cccc(C(=O)NCCl)c1 | C=Cc1cccc(C(=O)N[CH]Cl)c1 + [H] | 395 |